Calculated reaction enthalpies from bond strengths (isolated molecules, 298.15 K, bond dissociation enthalpies in kJ/mol, machine-learned potential, ±1.9 kJ/mol):

C=COC(=O)CF + hydrogen ([H][H]) → ethylene (C=C) + O=C(O)CF
Broken: C-O in C=COC(=O)CF 428, H-H in hydrogen ([H][H]) 435
Formed: C-H in ethylene (C=C) 462, O-H in O=C(O)CF 466
ΔH = 863 - 928 = -65 kJ/mol

C#CCCCSC + hydrogen fluoride (F) → CSCCCF + acetylene (C#C)
Broken: C-C in C#CCCCSC 525, F-H in hydrogen fluoride (F) 570
Formed: C-F in CSCCCF 474, C-H in acetylene (C#C) 557
ΔH = 1095 - 1031 = 64 kJ/mol

C#CCC(C)CCO + hydrogen sulfide (S) → mercaptoacetylene (C#CS) + CC(C)CCO
Broken: C-C in C#CCC(C)CCO 528, S-H in hydrogen sulfide (S) 380
Formed: C-S in mercaptoacetylene (C#CS) 450, C-H in CC(C)CCO 424
ΔH = 908 - 874 = 34 kJ/mol